Computed positions (Å), a relaxed molecule. Atoms in the order of the SMILES, hydrogens last

COC(=O)[C@H](N)C(=O)NC[N+](=O)[O-]

22
COC(=O)[C@H](N)C(=O)NC[N+](=O)[O-]
C 2.775 -1.776 1.999
O 1.742 -0.801 1.787
C 0.635 -1.281 1.237
O 0.426 -2.444 1.001
C -0.376 -0.189 0.925
N -1.751 -0.641 1.051
C -0.077 0.331 -0.486
O 1.052 0.521 -0.883
N -1.191 0.565 -1.235
C -1.079 1.257 -2.452
N -1.027 2.773 -2.262
O -1.101 3.224 -1.136
O -0.923 3.415 -3.293
H 2.426 -2.548 2.678
H 3.056 -2.224 1.051
H 3.604 -1.227 2.427
H -0.199 0.659 1.586
H -1.788 -1.626 0.808
H -2.058 -0.561 2.009
H -2.073 0.463 -0.758
H -1.927 1.092 -3.105
H -0.147 1.017 -2.953